# Conformers of C#C[C@@]1(CN[C@H]2CC[C@@H]3CCC[C@H]32)CCC[C@H]1C(C)=O (calculated, isolated molecules, atoms numbered as in the SMILES, hydrogens last, machine-learned potential, ±0.004 eV)

conformer: shape | relative energy (eV)
1: C2-C3-C4-N5 59°; C3-C4-N5-C6 -179°; C4-N5-C6-C7 158°; C16-C17-C18-C19 -146° | 0.000
2: C2-C3-C4-N5 -170°; C3-C4-N5-C6 -164°; C4-N5-C6-C7 165°; C16-C17-C18-C19 22° | 0.016
3: C2-C3-C4-N5 -58°; C3-C4-N5-C6 167°; C4-N5-C6-C7 159°; C16-C17-C18-C19 34°; hydrogen bond N5-H···O20 2.17 Å | 0.052
4: C2-C3-C4-N5 -66°; C3-C4-N5-C6 166°; C4-N5-C6-C7 160°; C16-C17-C18-C19 60° | 0.062
5: C2-C3-C4-N5 -63°; C3-C4-N5-C6 158°; C4-N5-C6-C7 66°; C16-C17-C18-C19 41°; hydrogen bond N5-H···O20 2.21 Å | 0.107